# Calculated geometry (gas phase, Å, at the energy minimum)

22
C6H11NO2S2
H 1.761 1.184 -2.827
H -1.013 1.826 -0.021
H 1.571 -1.807 -1.919
H 0.480 0.256 3.899
C -0.474 -0.268 3.912
S 0.514 -0.664 -3.760
H -0.986 -0.080 4.851
C -1.466 0.996 0.511
C 0.570 -1.429 -2.123
H 1.988 0.972 -4.576
C -1.376 0.140 2.778
H 0.252 0.713 1.653
O 1.008 0.331 -0.567
N -0.751 0.739 1.719
C 0.197 -0.422 -1.065
S -1.514 -0.419 -0.638
H -2.503 1.208 0.752
C 1.916 0.458 -3.621
H -0.141 -2.253 -2.148
H -0.289 -1.339 3.837
H 2.834 -0.096 -3.440
O -2.578 -0.047 2.792
SMILES: CSCC(=O)SCNC(C)=O

21
C5H10O3S3
H -2.997 2.141 0.758
O 3.398 0.594 -1.722
H 0.954 1.960 -2.159
H -1.861 -1.174 2.361
H 1.142 1.623 -0.411
H 2.280 -0.717 0.442
H -1.353 1.637 1.210
H -0.097 0.745 -1.378
O 0.391 -0.125 1.556
H -1.952 -2.298 0.978
S 2.099 -0.004 -1.816
C -0.236 -0.991 0.994
C 0.889 1.203 -1.380
C -2.406 1.371 1.249
H -2.726 1.279 2.284
S -2.725 -0.156 0.349
C 2.017 -1.207 -0.494
O 1.685 -0.647 -3.027
H 2.761 -1.956 -0.760
C -1.680 -1.292 1.294
S 0.417 -1.989 -0.327
SMILES: CSCC(=O)SCS(C)(=O)=O

28
C11H14OS2
H 2.738 1.361 -1.673
C 2.213 1.081 -0.761
C -0.542 -1.022 -2.308
O 1.437 1.124 1.958
H -2.494 -3.057 -1.196
C 0.350 0.016 -2.077
H -1.168 -4.203 -1.345
H -1.776 -3.362 -2.773
C -0.570 -2.143 -1.476
H 2.944 0.812 -0.002
C 0.064 3.068 2.145
C 0.324 -2.192 -0.409
C -1.714 0.960 2.357
C 1.014 2.132 1.441
H 0.350 0.880 -2.730
H -2.739 0.629 2.208
C 1.219 -1.153 -0.174
H 0.206 4.096 1.815
H 0.324 -3.054 0.246
C -1.554 -3.254 -1.713
H 0.226 2.992 3.218
H 1.896 -1.201 0.668
C 1.245 -0.039 -1.008
S 1.394 2.607 -0.220
H -1.040 0.306 1.810
H -1.224 -0.964 -3.146
H -1.478 0.934 3.418
S -1.645 2.647 1.728
SMILES: CSCC(=O)SCc1ccc(C)cc1

25
C10H11ClOS2
C -1.145 -2.844 -1.085
H -0.124 -1.644 1.438
C 0.626 0.731 -2.129
H -1.171 2.548 -1.207
H 2.303 0.347 -0.035
H -1.246 3.620 1.022
H 1.561 0.196 -2.280
C -0.418 2.305 -0.468
C -0.127 -1.766 -1.354
C 0.489 2.580 1.729
H -0.414 -3.381 1.707
H -1.841 -2.945 -1.917
C -0.472 2.908 0.780
H 0.503 1.460 -2.929
H 2.230 1.426 2.198
H -0.628 -3.786 -0.914
S -2.148 -2.399 0.352
C 1.494 1.668 1.446
H -1.393 -2.172 2.561
C -0.880 -2.402 1.630
C 1.535 1.072 0.190
O 0.985 -1.782 -0.879
C 0.584 1.385 -0.779
S -0.731 -0.448 -2.371
Cl 0.427 3.323 3.293
SMILES: CSCC(=O)SCc1ccc(Cl)cc1

25
C10H12OS2
C -1.610 0.293 0.492
H -1.341 0.402 3.874
C 0.618 0.939 -1.909
H -2.582 1.939 -0.498
H -1.490 -1.489 -0.689
H -2.059 0.640 -1.584
C -1.232 -1.389 2.692
O 0.175 -0.143 -2.218
H 2.393 0.841 -3.078
H 3.561 -1.295 -0.032
H 1.884 -1.209 -0.608
C 2.909 -0.909 -0.811
S -0.322 2.177 -1.065
C -1.466 -1.081 0.312
H -1.171 -2.983 1.257
H -1.087 -2.039 3.543
H 2.144 2.417 -2.277
C -1.279 -1.918 1.408
C -1.804 1.201 -0.688
S 3.088 0.882 -0.765
H -1.666 1.885 1.931
C -1.562 0.817 1.784
H 3.226 -1.302 -1.775
C 2.048 1.338 -2.172
C -1.375 -0.016 2.878
SMILES: CSCC(=O)SCc1ccccc1